**Proton affinities of COc1ccc(C#N)nc1 (computed, gas phase, 298.15 K, ±0.02 eV)**

| ion formed | atom | proton affinity (eV) |
| --- | --- | --- |
| COc1ccc(C#N)[nH+]c1 | N | 9.203 |
| COc1ccc(C#[NH+])nc1 | N | 8.555 |
| C[OH+]c1ccc(C#N)nc1 | O | 7.393 |